Computed tautomeric equilibria (gas phase, 298.15 K, ±0.4 kcal/mol):

tautomer A             tautomer B             ΔH (A to B) (kcal/mol)  ΔG (A to B) (kcal/mol)
C=C(O)OCF              CC(=O)OCF              -25.3                   -26.0
C=C(O)OCN              CC(=O)OCN              -25.2                   -26.4
C=C(O)OCOC(F)(F)F      CC(=O)OCOC(F)(F)F      -25.6                   -26.4
C=C(O)OCP(C)C          CC(=O)OCP(C)C          -26.0                   -26.3
C=C(O)OCS              CC(=O)OCS              -27.1                   -27.6
C=C(O)OC[SiH3]         CC(=O)OC[SiH3]         -25.8                   -26.6
C=C(O)OC[Si](C)(C)C    CC(=O)OC[Si](C)(C)C    -25.6                   -26.3
C=C(O)OCc1ccc(C#N)cc1  CC(=O)OCc1ccc(C#N)cc1  -26.5                   -27.1
C=C(O)OCc1ccc(F)cc1    CC(=O)OCc1ccc(F)cc1    -26.4                   -26.6
C=C(O)OCc1cccs1        CC(=O)OCc1cccs1        -26.4                   -26.7
C=C(O)OCc1ccncc1       CC(=O)OCc1ccncc1       -26.1                   -26.7
C=C(O)OC=C(O)OC        COC(=O)COC(C)=O        -52.4                   -53.1
C=C(O)OCC(=O)OC        COC(=O)COC(C)=O        -26.7                   -27.8
COC(O)=COC(C)=O        COC(=O)COC(C)=O        -28.2                   -27.8